Computed conformers of CS(=O)(=O)[C@@H]1C[C@@H](Br)OC1=O (gas phase, atoms numbered as in the SMILES, hydrogens last, from a machine-learned potential, ±0.004 eV)

| conformer | shape | relative energy (eV) |
| --- | --- | --- |
| 1 | C1-S2-C5-C6 179° | 0.000 |
| 2 | C1-S2-C5-C6 176° | 0.038 |
| 3 | C1-S2-C5-C6 82° | 0.141 |
| 4 | C1-S2-C5-C6 -61° | 0.213 |
| 5 | C1-S2-C5-C6 -74° | 0.246 |